Conformers (calculated, gas phase, atoms numbered as in the SMILES, hydrogens last, machine-learned potential, ±0.4 kJ/mol)

C1CC[C@H]2[C@H](C1)C[C@H]1NNC[C@@H]21

conformer: shape | ΔE (kJ/mol)
- 1: C12 on C4 equatorial; C7 on C5 equatorial | 0.00
- 2: C12 on C4 equatorial; C7 on C5 equatorial | 11.60

C1CC[C@H]2[C@H](C1)C[C@@H]1NNC[C@H]21

- 1: C12 on C4 equatorial; C7 on C5 equatorial | 0.00
- 2: C12 on C4 equatorial; C7 on C5 equatorial | 7.36
- 3: C12 on C4 equatorial; C7 on C5 equatorial | 23.27
- 4: differs in other angles | 24.92